## Heats of reaction (computed, isolated molecules, 298.15 K, machine-learned potential, ±3 kJ/mol)

| reaction | heat of reaction (kJ/mol) | ΔG (kJ/mol) |
| --- | --- | --- |
| NC(=O)C(O)(Cl)C(=O)OCC(=O)O + Cl → NC(=O)C(O)C(=O)OCC(=O)O + ClCl | 111.5 | 109.4 |
| NC(=O)C(O)C(=O)OC(Cl)C(F)(F)F + Cl → NC(=O)C(O)C(=O)OCC(F)(F)F + ClCl | 100.5 | 97.8 |
| NC(=O)C(O)C(=O)OC(Cl)C=O + Cl → NC(=O)C(O)C(=O)OCC=O + ClCl | 111.2 | 109.4 |